Geometry, computed (isolated molecules, Å, at the energy minimum)

19
C7H8N2O2
N 2.63 -0.16 0.58
C -0.07 0.19 -0.12
H -0.19 -2.84 1.57
C -0.69 2.50 -1.55
O -2.51 -3.00 1.25
C 2.22 0.90 -0.10
H 2.97 1.64 -0.38
C 0.36 -0.94 0.60
C -0.58 -1.98 1.02
C 1.70 -1.06 0.93
H -1.11 0.29 -0.38
C 0.89 1.12 -0.48
H 2.05 -1.92 1.48
H -3.42 -2.82 0.99
O 0.65 2.26 -1.17
N -1.82 -1.89 0.75
H -1.05 1.71 -2.21
H -1.34 2.57 -0.68
H -0.69 3.44 -2.09
SMILES: COc1cncc(/C=N/O)c1

19
C7H8N2O2
H -2.72 0.45 2.00
O -2.61 -0.32 -1.11
H 1.15 0.29 -2.60
C -0.00 -0.03 -0.11
C -2.27 0.22 1.04
O 2.28 -0.20 -0.93
C 1.90 0.36 1.31
N -3.16 -0.01 0.14
C 1.37 0.04 0.05
H -0.77 0.76 3.09
C 1.76 -0.53 -2.21
C -0.81 0.24 1.01
H 2.98 0.41 1.43
H -3.40 -0.47 -1.63
C -0.18 0.55 2.21
H 1.17 -1.44 -2.16
H 2.62 -0.68 -2.84
H -0.46 -0.27 -1.05
N 1.15 0.61 2.37
SMILES: COc1cncc(/C=N\O)c1

19
C6H4N6O3
C -0.05 0.74 0.33
O 0.01 -0.55 -0.05
H 2.52 -0.29 -3.87
O 0.60 1.66 -0.05
N 2.23 -2.76 -1.80
N -1.81 -0.16 1.76
H 0.96 0.84 -2.27
H -3.62 2.05 3.96
N -1.07 0.86 1.31
C 1.40 -2.22 -0.91
H 1.11 -2.85 -0.08
C 0.91 -0.92 -1.03
C 2.17 -0.81 -2.99
N 2.62 -2.05 -2.85
N -2.62 0.36 2.63
C 1.30 -0.17 -2.11
O -2.96 2.54 3.46
N -1.37 2.05 1.86
C -2.33 1.69 2.68
SMILES: O=C(Oc1ccnnc1)n1nnc(O)n1

21
C8H11NO
C -0.14 2.66 0.31
H 0.13 -2.10 1.00
C 1.45 0.90 0.68
C 0.48 -0.07 0.40
H -1.94 -1.43 0.53
C -1.11 1.70 0.03
H 1.58 -1.57 -1.48
H -2.11 2.01 -0.23
C 1.15 2.25 0.63
C -0.82 0.34 0.07
C -1.90 -0.66 -0.25
H 1.91 2.99 0.86
H -0.88 -1.66 -1.54
C 0.87 -1.52 0.43
H -0.39 3.71 0.27
H 1.82 -1.62 0.95
H -2.87 -0.15 -0.24
H 1.19 -3.04 -0.91
N 0.90 -2.07 -0.93
O -1.77 -1.25 -1.52
H 2.45 0.58 0.94
SMILES: NCc1ccccc1CO

30
C11H15N3O
H -0.02 -2.49 -2.40
C 0.64 -0.05 3.55
H 2.67 0.74 3.38
C 0.03 -0.15 2.15
H 1.09 -0.99 3.88
H -2.27 1.56 -4.14
H -2.05 -0.44 -5.59
N 0.91 -0.95 1.31
H 1.12 2.90 2.24
H -0.79 1.69 2.09
C -0.64 -0.48 -1.98
C -1.03 -1.58 -4.08
H -0.99 -0.55 2.15
N -0.00 1.22 1.65
C 0.60 -1.33 0.00
H -0.16 0.19 4.25
H -1.37 1.54 -1.85
N -0.17 -0.41 -0.65
C -1.27 0.66 -2.48
H -0.93 -2.46 -4.70
H 1.36 -1.72 1.78
H -0.30 0.47 -0.16
C 1.64 1.11 3.43
C -1.78 0.67 -3.77
C 1.26 1.83 2.12
H 2.02 1.67 1.36
O 1.03 -2.37 -0.46
C -0.51 -1.61 -2.78
H 1.57 1.77 4.29
C -1.66 -0.45 -4.58
SMILES: O=C(Nc1ccccc1)N[C@H]1CCCN1

28
C12H13NO2
C -0.47 -1.89 -1.99
H -1.27 0.52 0.22
H 0.21 -1.13 1.70
H -3.48 0.19 -0.80
O 2.31 2.62 1.91
H -1.83 -2.82 -3.37
C 2.72 3.52 2.95
C -1.39 -0.22 -0.56
H 0.37 -2.48 -2.34
H -4.21 -2.39 -3.20
C -2.82 -1.35 -2.15
H 1.91 -1.66 1.56
C -0.28 -0.96 -0.98
H 3.62 3.15 3.43
C 1.62 0.51 1.22
C 1.07 -0.76 -0.35
H -4.84 -1.23 -2.20
O 2.09 1.03 3.48
C 1.52 0.67 -0.11
H 1.94 3.61 3.70
C -2.63 -0.40 -1.14
C 1.17 -0.93 1.22
H 1.68 1.50 -0.77
C 2.02 1.38 2.33
N -4.06 -1.49 -2.78
C -1.72 -2.09 -2.58
H 1.81 -1.36 -0.87
H 2.91 4.47 2.46
SMILES: COC(=O)C1=C[C@H](c2ccc(N)cc2)C1